# Computed tautomeric equilibria (isolated molecules, 298.15 K, ±0.02 eV)

tautomer A,tautomer B,ΔH (A to B) (eV),ΔG (A to B) (eV)
CS(=O)(=O)c1cccc(NC(=O)CCl)c1,CS(=O)(=O)c1cccc(NC(O)=CCl)c1,0.993,0.997
CS(=O)(=O)c1cccc(NC(=O)CCl)c1,CS(=O)(=O)c1cccc(N=C(O)CCl)c1,0.564,0.581
CC(=O)OCOC(=O)C(O)S,C=C(O)OCOC(O)C(O)=S,1.518,1.588
CC(=O)OCOC(=O)C(O)S,CC(=O)OCOC(O)C(=O)S,0.302,0.319
CC(=O)OCOC(=O)C(O)S,C=C(O)OCOC(O)=C(O)S,2.044,2.089
CC(=O)OCOC(=O)C(O)S,C=C(O)OCOC(=O)C(O)S,1.152,1.156